Computed bonds broken and formed (isolated molecules, 298.15 K, bond dissociation enthalpies in kcal/mol, ±0.6 kcal/mol):

CN(C)c1cc(C(=O)O)[nH]n1 + O -> OO + CN(C)c1cc(C=O)[nH]n1; broken O-C in CN(C)c1cc(C(=O)O)[nH]n1 110.4, O-H in O 118.6; formed O-O in OO 50.1, C-H in CN(C)c1cc(C=O)[nH]n1 92.0; ΔH 229.0 - 142.1 = 86.9 kcal/mol

C#CCCC(C)OP(=O)(OC)OC + Cl -> C#CCCl + COP(=O)(OC)OC(C)C; broken C-C in C#CCCC(C)OP(=O)(OC)OC 80.0, Cl-H in Cl 103.0; formed C-Cl in C#CCCl 69.6, C-H in COP(=O)(OC)OC(C)C 103.3; ΔH 183.0 - 172.9 = 10.1 kcal/mol